**Reaction thermochemistry, computed (isolated molecules, 298.15 K, from a machine-learned potential, ±0.03 eV)**

{"reaction": "CN(C)CC(=O)CO + C#N → CN(C)CC(O)(C#N)CO", "type": "addition of hydrogen cyanide to the carbonyl group", "delta_h_ev": -0.597, "delta_g_ev": -0.086}
{"reaction": "FC(F)C1NCCO1 + ClCl → FC(F)(Cl)C1NCCO1 + Cl", "type": "chlorination of a saturated carbon", "delta_h_ev": -1.288, "delta_g_ev": -1.256}
{"reaction": "N#Cc1cc(O)n[nH]1 + ClCl → N#Cc1[nH]nc(O)c1Cl + Cl", "type": "chlorination of the aromatic ring", "delta_h_ev": -1.017, "delta_g_ev": -1.003}
{"reaction": "CC(=O)OC(C)C#N + O → CC(=O)OC(C)C(N)=O", "type": "addition of water to the C≡N bond", "delta_h_ev": -0.951, "delta_g_ev": -0.437}
{"reaction": "N=CC=CCC(=O)O + O → N=CCC(O)CC(=O)O", "type": "addition of water to the C=C bond", "delta_h_ev": -0.502, "delta_g_ev": -0.020}
{"reaction": "NC(=O)c1ccn[nH]1 + O → N + O=C(O)c1ccn[nH]1", "type": "hydrolysis of the C(=O)-N bond", "delta_h_ev": 0.078, "delta_g_ev": 0.127}
{"reaction": "CSC1CCN(C)CC1 + ClCl → CSC1CCN(C)C(Cl)C1 + Cl", "type": "chlorination of a saturated carbon", "delta_h_ev": -1.591, "delta_g_ev": -1.569}
{"reaction": "C1=CCC=C1 + [H][H] → C1=CCCC1", "type": "hydrogenation of the C=C bond", "delta_h_ev": -1.016, "delta_g_ev": -0.662}
{"reaction": "CC=NC(=O)CS + ClCl → CC=NC(=O)C(S)Cl + Cl", "type": "chlorination of a saturated carbon", "delta_h_ev": -1.126, "delta_g_ev": -1.087}
{"reaction": "O=CC1COC(F)C1 + CO → COC(O)C1COC(F)C1", "type": "addition of methanol to the carbonyl group", "delta_h_ev": -0.586, "delta_g_ev": -0.004}
{"reaction": "C=CC=CCC(F)(F)F + BrBr → C=CC(Br)C(Br)CC(F)(F)F", "type": "addition of bromine to the C=C bond", "delta_h_ev": -0.939, "delta_g_ev": -0.422}
{"reaction": "CC=C=CCl + C=CC=C → CC=C1CC=CCC1Cl", "type": "Diels-Alder reaction with 1,3-butadiene", "delta_h_ev": -2.395, "delta_g_ev": -1.750}